**Computed conformers (gas phase, atoms numbered as in the SMILES, hydrogens last, ±0.1 kcal/mol)**

CCc1cc(F)nc(N(C)C)c1

| conformer | shape | relative energy (kcal/mol) |
| --- | --- | --- |
| 1 | C1-C2-C3-C4 86°; N7-C8-N9-C10 16° | 0.00 |
| 2 | C1-C2-C3-C4 78°; N7-C8-N9-C10 16° | 0.01 |
| 3 | C1-C2-C3-C4 78°; N7-C8-N9-C10 -16° | 0.02 |
| 4 | C1-C2-C3-C4 179°; N7-C8-N9-C10 -167° | 0.62 |

NS(=O)(=O)c1ccccc1OCCc1ccccc1

| conformer | shape | relative energy (kcal/mol) |
| --- | --- | --- |
| 1 | H20-N1-S2-O3 52°; N1-S2-C5-C6 -121°; C9-C10-O11-C12 -3°; C10-O11-C12-C13 -175°; O11-C12-C13-C14 -59° | 0.00 |
| 2 | H20-N1-S2-O3 -178°; N1-S2-C5-C6 -127°; C9-C10-O11-C12 -81°; C10-O11-C12-C13 176°; O11-C12-C13-C14 56° | 0.68 |
| 3 | H20-N1-S2-O3 15°; N1-S2-C5-C6 -118°; C9-C10-O11-C12 5°; C10-O11-C12-C13 -174°; O11-C12-C13-C14 -56° | 0.90 |
| 4 | H20-N1-S2-O3 -15°; N1-S2-C5-C6 120°; C9-C10-O11-C12 -8°; C10-O11-C12-C13 177°; O11-C12-C13-C14 55° | 0.91 |
| 5 | H20-N1-S2-O3 58°; N1-S2-C5-C6 -123°; C9-C10-O11-C12 -82°; C10-O11-C12-C13 -165°; O11-C12-C13-C14 176° | 1.98 |

N[C@H]1C(=O)N[C@@H]1S

| conformer | shape | relative energy (kcal/mol) |
| --- | --- | --- |
| 1 | H8-N1-C2-C3 -32°; N5-C6-S7-H13 -56° | 0.00 |
| 2 | H8-N1-C2-C3 87°; N5-C6-S7-H13 87° | 0.66 |
| 3 | H8-N1-C2-C3 -29°; N5-C6-S7-H13 169° | 0.89 |
| 4 | H8-N1-C2-C3 -178°; N5-C6-S7-H13 86° | 1.67 |